# Calculated enthalpies of homolysis of CCC1CCN(SC)C1 (isolated molecules, 298.15 K, ±2 kJ/mol)

| bond | radicals formed | enthalpy of homolysis (kJ/mol) |
| --- | --- | --- |
| C-H | [CH2]CC1CCN(SC)C1 + hydrogen atom, [H] | 422.9 |
| C-H | C[CH]C1CCN(SC)C1 + hydrogen atom, [H] | 412.9 |
| C-H | CCC1[CH]CN(SC)C1 + hydrogen atom, [H] | 408.3 |
| C-H | CC[C]1CCN(SC)C1 + hydrogen atom, [H] | 404.7 |
| C-H | [CH2]SN1CCC(CC)C1 + hydrogen atom, [H] | 393.0 |
| C-H | CCC1[CH]N(SC)CC1 + hydrogen atom, [H] | 381.8 |
| C-H | CCC1C[CH]N(SC)C1 + hydrogen atom, [H] | 378.1 |
| C-C | methyl radical, [CH3] + [CH2]C1CCN(SC)C1 | 373.8 |
| C-C | ethyl radical, [CH2]C + CSN1C[CH]CC1 | 360.8 |
| N-S | CCC1CC[N]C1 + C[S] | 245.2 |
| C-S | CCC1CCN([S])C1 + methyl radical, [CH3] | 231.5 |